Conformers of CCOC[C@@]1(C)S[C@@](N)(C#N)N[C@@H]1Cl (calculated, gas phase, atoms numbered as in the SMILES, hydrogens last, ±0.004 eV)

conformer,shape,ΔE (eV)
1,C1-C2-O3-C4 179°; C2-O3-C4-C5 168°; O3-C4-C5-C6 175°; S7-C8-N9-H25 -60°; hydrogen bond N12-H···O3 2.12 Å,0.000
2,C1-C2-O3-C4 -179°; C2-O3-C4-C5 -175°; O3-C4-C5-C6 -59°; S7-C8-N9-H25 -52°,0.044
3,C1-C2-O3-C4 -70°; C2-O3-C4-C5 -168°; O3-C4-C5-C6 -60°; S7-C8-N9-H25 69°,0.091
4,C1-C2-O3-C4 71°; C2-O3-C4-C5 147°; O3-C4-C5-C6 177°; S7-C8-N9-H25 -66°; hydrogen bond N12-H···O3 2.19 Å,0.120
5,C1-C2-O3-C4 -179°; C2-O3-C4-C5 168°; O3-C4-C5-C6 175°; S7-C8-N9-H25 57°; hydrogen bond N12-H···O3 2.12 Å,0.122